Acidities of CC(=O)Oc1ccc(C(C)C)s1 (computed, isolated molecules, 298.15 K, from a machine-learned potential, ±0.5 kcal/mol)

{"ion_formed": "[CH2-]C(=O)Oc1ccc(C(C)C)s1", "atom": "C", "deprotonation_enthalpy_kcal_per_mol": 360.2}